Relaxed molecules, computed positions (nm). Atoms in the order of the SMILES, hydrogens last

Nc1ccnc(O)c1:

Bonds of each atom but hydrogen, with their lengths:
N1: C2 0.1380, H9 0.1005, H10 0.1006
C2: N1 0.1380, C3 0.1404, C8 0.1388
C3: C2 0.1404, C4 0.1378, H11 0.1080
C4: C3 0.1378, N5 0.1342, H12 0.1082
N5: C4 0.1342, C6 0.1323
C6: N5 0.1323, O7 0.1350, C8 0.1390
O7: C6 0.1350, H13 0.0963
C8: C2 0.1388, C6 0.1390, H14 0.1081

Aromatic bonds: C2:C3, C2:C8, C3:C4, C4:N5, N5:C6, C6:C8

N1: at (-0.1126, -0.1880, 0.0757)
C2: at (-0.0384, -0.0789, 0.0353)
C3: at (0.0955, -0.0645, 0.0750)
C4: at (0.1670, 0.0435, 0.0279)
N5: at (0.1171, 0.1370, -0.0544)
C6: at (-0.0092, 0.1211, -0.0906)
O7: at (-0.0613, 0.2142, -0.1734)
C8: at (-0.0917, 0.0168, -0.0500)
H9: at (-0.0817, -0.2331, 0.1600)
H10: at (-0.2125, -0.1773, 0.0709)
H11: at (0.1418, -0.1367, 0.1407)
H12: at (0.2702, 0.0570, 0.0573)
H13: at (0.0098, 0.2771, -0.1897)
H14: at (-0.1939, 0.0121, -0.0850)

c1coc([C@@H]2N[C@H]2[C@@H]2CO2)c1:

Bonds of each atom but hydrogen, with their lengths:
C1: C2 0.1354, C11 0.1435, H12 0.1074
C2: C1 0.1354, O3 0.1363, H13 0.1074
O3: C2 0.1363, C4 0.1362
C4: O3 0.1362, C5 0.1468, C11 0.1356
C5: C4 0.1468, N6 0.1470, C7 0.1482, H14 0.1082
N6: C5 0.1470, C7 0.1469, H15 0.1015
C7: C5 0.1482, N6 0.1469, C8 0.1490, H16 0.1082
C8: C7 0.1490, C9 0.1462, O10 0.1427, H17 0.1085
C9: C8 0.1462, O10 0.1432, H18 0.1082, H19 0.1081
O10: C8 0.1427, C9 0.1432
C11: C1 0.1435, C4 0.1356, H20 0.1075

Aromatic bonds: C1:C2, C1:C11, C2:O3, O3:C4, C4:C11

C1: at (0.1242, -0.0611, 0.3164)
C2: at (-0.0063, -0.0261, 0.3249)
O3: at (-0.0632, -0.0226, 0.2011)
C4: at (0.0344, -0.0566, 0.1124)
C5: at (-0.0034, -0.0567, -0.0294)
N6: at (0.1071, -0.0808, -0.1233)
C7: at (0.0424, 0.0510, -0.1203)
C8: at (-0.0429, 0.0922, -0.2353)
C9: at (-0.1866, 0.1140, -0.2197)
O10: at (-0.1364, -0.0059, -0.2799)
C11: at (0.1511, -0.0812, 0.1769)
H12: at (0.1925, -0.0720, 0.3986)
H13: at (-0.0714, -0.0024, 0.4070)
H14: at (-0.0990, -0.1015, -0.0533)
H15: at (0.0698, -0.1330, -0.2020)
H16: at (0.1049, 0.1289, -0.0786)
H17: at (0.0084, 0.1436, -0.3159)
H18: at (-0.2306, 0.1004, -0.1218)
H19: at (-0.2387, 0.1802, -0.2875)
H20: at (0.2433, -0.1104, 0.1299)

C[S@@](=O)C(=O)C(=O)O:

Bonds of each atom but hydrogen, with their lengths:
C1: S2 0.1799, H9 0.1086, H10 0.1088, H11 0.1087
S2: C1 0.1799, O3 0.1497, C4 0.1866
O3: S2 0.1497
C4: S2 0.1866, O5 0.1190, C6 0.1559
O5: C4 0.1190
C6: C4 0.1559, O7 0.1193, O8 0.1322
O7: C6 0.1193
O8: C6 0.1322, H12 0.0990

Double bonds: S2=O3, C4=O5, C6=O7

C1: at (0.0136, -0.1841, 0.0227)
S2: at (0.0563, -0.0343, 0.1127)
O3: at (0.1849, 0.0165, 0.0554)
C4: at (-0.0841, 0.0627, 0.0371)
O5: at (-0.1945, 0.0333, 0.0704)
C6: at (-0.0543, 0.1770, -0.0646)
O7: at (-0.1457, 0.2405, -0.1075)
O8: at (0.0724, 0.1941, -0.0982)
H9: at (-0.0875, -0.2125, 0.0505)
H10: at (0.0223, -0.1655, -0.0841)
H11: at (0.0849, -0.2599, 0.0540)
H12: at (0.1316, 0.1322, -0.0486)

CC(C)C=C=O:

Bonds of each atom but hydrogen, with their lengths:
C1: C2 0.1522, H7 0.1091, H8 0.1090, H9 0.1088
C2: C1 0.1522, C3 0.1525, C4 0.1512, H10 0.1094
C3: C2 0.1525, H11 0.1090, H12 0.1090, H13 0.1090
C4: C2 0.1512, C5 0.1315, H14 0.1081
C5: C4 0.1315, O6 0.1164
O6: C5 0.1164

Double bonds: C4=C5, C5=O6

C1: at (0.0860, 0.1073, 0.0052)
C2: at (-0.0298, 0.0192, -0.0394)
C3: at (-0.1461, 0.0288, 0.0588)
C4: at (0.0128, -0.1249, -0.0563)
C5: at (0.1355, -0.1663, -0.0337)
O6: at (0.2444, -0.2021, -0.0137)
H7: at (0.1231, 0.0752, 0.1027)
H8: at (0.1688, 0.1036, -0.0656)
H9: at (0.0536, 0.2108, 0.0141)
H10: at (-0.0644, 0.0550, -0.1368)
H11: at (-0.1146, -0.0038, 0.1579)
H12: at (-0.2296, -0.0339, 0.0275)
H13: at (-0.1817, 0.1316, 0.0661)
H14: at (-0.0580, -0.2007, -0.0866)